# Computed tautomers (gas phase, 298.15 K, machine-learned potential, ±0.017 eV)

tautomer A: tautomer B | ΔH (A to B) (eV) | ΔG (A to B) (eV)
- CCC(=O)CC(F)(F)F: CC=C(O)CC(F)(F)F | 0.396 | 0.397
- CCC(=O)CC(F)(F)F: CCC(O)=CC(F)(F)F | 0.372 | 0.387
- CCC(=O)CCC#N: CCC(O)=CCC#N | 0.520 | 0.558
- CCC(=O)CCC#N: CC=C(O)CCC#N | 0.463 | 0.465